Computed enthalpies of isomers of C11H10ClNO (gas phase, 298.15 K, machine-learned potential, ±3 kJ/mol)

isomer: relative enthalpy (kJ/mol)
N#CC[C@H](CC=O)c1ccc(Cl)cc1: 0.0
COc1ccc(-c2ccc(Cl)cc2)[nH]1: 14.4
ClCc1ccc(Oc2ccccc2)[nH]1: 19.8
N#Cc1ccc([C@H](O)/C=C/CCl)cc1: 45.4
CC(=O)/C=C/C=N/c1ccc(Cl)cc1: 48.0
Cc1ccc(-c2cc(CCl)no2)cc1: 69.7
C=C/C=C(/C(=O)CCl)c1ccncc1: 87.8
NC(=O)[C@@H]1[C@H]2[C@H](c3ccc(Cl)cc3)[C@@H]12: 101.4